Bond dissociation enthalpy by substituent (computed, gas phase, 298.15 K, machine-learned potential, ±2 kJ/mol)

substituent,molecule,product,bond dissociation enthalpy (kJ/mol)
phenyl,OCc1ccc(-c2ccccc2)nn1,OCc1c[c]c(-c2ccccc2)nn1 + [H],463
isopropyl,CC(C)c1ccc(CO)nn1,CC(C)c1[c]cc(CO)nn1 + [H],464
amino,Nc1ccc(CO)nn1,Nc1[c]cc(CO)nn1 + [H],465
aminomethyl,NCc1ccc(CO)nn1,NCc1[c]cc(CO)nn1 + [H],468
H,OCc1cccnn1,OCc1c[c]cnn1 + [H],469
methylthio,CSc1ccc(CO)nn1,CSc1[c]cc(CO)nn1 + [H],469
trifluoromethyl,OCc1ccc(C(F)(F)F)nn1,OCc1c[c]c(C(F)(F)F)nn1 + [H],473
acetamido,CC(=O)Nc1ccc(CO)nn1,CC(=O)Nc1[c]cc(CO)nn1 + [H],473
hydroxy,OCc1ccc(O)nn1,OCc1c[c]c(O)nn1 + [H],475
methoxycarbonyl,COC(=O)c1ccc(CO)nn1,COC(=O)c1[c]cc(CO)nn1 + [H],477
formyl,O=Cc1ccc(CO)nn1,O=Cc1[c]cc(CO)nn1 + [H],478
carbamoyl,NC(=O)c1ccc(CO)nn1,NC(=O)c1[c]cc(CO)nn1 + [H],481